## Geometry (computed, isolated molecules, Å, at the energy minimum)

25
C8H16O
H -1.42 0.64 -0.58
H -1.71 -0.67 0.57
H -0.45 -0.97 -2.28
O -1.89 1.60 1.76
C -0.93 -2.73 -1.12
H 2.10 0.80 1.28
H -1.05 -3.40 -1.97
H -0.53 -3.31 -0.29
H -1.71 2.21 2.48
H 0.96 0.98 -1.54
H 0.71 -1.24 0.52
H 0.59 2.70 1.80
H -1.93 -2.39 -0.84
H -0.06 2.65 0.16
H 2.25 -0.09 -1.02
H -0.25 0.42 2.21
C 1.65 1.36 0.46
C -0.01 -1.57 -1.47
C 0.29 -0.64 -0.30
H 2.38 2.11 0.15
C 0.38 2.04 0.96
H 0.93 -1.96 -1.85
C -0.66 1.00 1.37
C 1.34 0.41 -0.69
C -0.97 0.06 0.23
SMILES: CC[C@H]1CCC[C@@H](O)C1